Computed bond dissociation enthalpies (gas phase, 298.15 K, ±0.5 kcal/mol)

COCOC(=O)CBr:

bond	radicals formed	bond dissociation enthalpy (kcal/mol)
C-O	methyl radical ([CH3]) + [O]COC(=O)CBr	83.4
C-O	methoxy radical (C[O]) + [CH2]OC(=O)CBr	89.5
C-O	[CH2]OC + [O]C(=O)CBr	90.6
C-O	COC[O] + O=[C]CBr	94.8
C-C	COCO[C]=O + [CH2]Br	88.3
C-Br	[CH2]C(=O)OCOC + bromine atom ([Br])	63.7
C-H	[CH2]OCOC(=O)CBr + hydrogen atom ([H])	98.1
C-H	CO[CH]OC(=O)CBr + hydrogen atom ([H])	98.5
C-H	COCOC(=O)[CH]Br + hydrogen atom ([H])	93.3

CSc1cccc(O)c1:

bond	radicals formed	bond dissociation enthalpy (kcal/mol)
C-S	methyl radical ([CH3]) + Oc1cccc([S])c1	67.4
C-S	C[S] + Oc1c[c]ccc1	86.5
C-O	CSc1c[c]ccc1 + hydroxyl radical ([OH])	111.5
C-H	[CH2]Sc1cccc(O)c1 + hydrogen atom ([H])	94.1
C-H	CSc1[c]ccc(O)c1 + hydrogen atom ([H])	113.4
C-H	CSc1c[c]cc(O)c1 + hydrogen atom ([H])	112.6
C-H	CSc1cc[c]c(O)c1 + hydrogen atom ([H])	114.1
O-H	CSc1cccc([O])c1 + hydrogen atom ([H])	86.9
C-H	CSc1[c]c(O)ccc1 + hydrogen atom ([H])	114.2